A distorted molecule: computed positions (nm) and forces (kJ/mol/nm, ±9); atoms in the order of the SMILES, hydrogens last

O=C1OC[C@@H](OC(F)(F)F)[C@@H]1C(F)F

Energy above the relaxed shape: 21.8 kJ/mol

Positions:
O1 -0.2940 -0.0597 -0.0987
C2 -0.1778 -0.0493 -0.0854
O3 -0.0921 -0.0694 -0.1874
C4 0.0431 -0.0591 -0.1378
C5 0.0389 0.0090 -0.0008
O6 0.0546 0.1512 -0.0163
C7 0.1811 0.1955 -0.0043
F8 0.1770 0.3255 -0.0249
F9 0.2645 0.1338 -0.0806
F10 0.2197 0.1806 0.1226
C11 -0.1032 -0.0143 0.0439
C12 -0.1186 -0.1309 0.1377
F13 -0.0538 -0.0981 0.2569
F14 -0.0557 -0.2384 0.0895
H15 0.1027 -0.0067 -0.2115
H16 0.0818 -0.1602 -0.1265
H17 0.1151 -0.0281 0.0679
H18 -0.1461 0.0758 0.0903
H19 -0.2246 -0.1554 0.1626

Forces:
O1 -1766 -149 53
C2 1031 326 -44
O3 703 293 574
C4 189 -616 -156
C5 249 304 -469
O6 -446 -304 -369
C7 -1960 879 1923
F8 450 181 -749
F9 1202 -363 -1023
F10 718 -350 362
C11 -429 153 -165
C12 -275 704 1654
F13 -527 -285 -761
F14 146 -557 -283
H15 -52 165 54
H16 6 -45 -35
H17 -161 -76 -66
H18 89 -402 -212
H19 832 145 -290